Heats of reaction, computed (isolated molecules, 298.15 K, from a machine-learned potential, ±3 kJ/mol):

reaction: type; reaction enthalpy (kJ/mol)
- C#CC(N)C(=O)NC(Cl)OC + Cl -> C#CC(N)C(=O)NCOC + ClCl: reverse of the chlorination of a saturated carbon; 132